# Reaction energies (calculated, isolated molecules, 298.15 K, from a machine-learned potential, ±3 kJ/mol)

{"reaction": "CC1CCC(=O)C(c2ccccc2)C1 + nitric acid, O[N+](=O)[O-] -> CC1CCC(=O)C(c2ccccc2[N+](=O)[O-])C1 + water, O", "reaction_enthalpy_kj_per_mol": -120}
{"reaction": "C#CC1CC(S)CCC1C=C + 1,3-butadiene, C=CC=C -> C#CC1CC(S)CCC1C1CC=CCC1", "reaction_enthalpy_kj_per_mol": -164}
{"reaction": "O=C(c1ncccn1)C1CCCCN1 + water, O -> OC(O)(c1ncccn1)C1CCCCN1", "reaction_enthalpy_kj_per_mol": -54}